Geometry and vibrations (computed, gas phase, Å, at the energy minimum):

**C=C(Cl)N1CNC[C@](N)(F)C1, C6H11ClFN3**

Harmonic vibrations (cm^-1): 45, 83, 154, 156, 199, 288, 294, 313, 339, 374, 436, 442, 470, 520, 544, 596, 611, 659, 738, 766, 813, 829, 895, 912, 930, 944, 1006, 1042, 1054, 1090, 1143, 1166, 1182, 1213, 1235, 1273, 1320, 1345, 1359, 1407, 1411, 1424, 1437, 1480, 1495, 1509, 1513, 1672, 1698, 2990, 3003, 3055, 3090, 3110, 3116, 3173, 3279, 3520, 3524, 3608
Zero-point energy: 474 kJ/mol
Entropy at 298.15 K (vibrations below 60 cm^-1 counted as 60): 424.0 J/(mol K)
Rotational constants (GHz): 1.680, 0.595, 0.575

22
C=C(Cl)N1CNC[C@](N)(F)C1
C -0.8925 2.9888 1.1224
C -0.3699 1.7857 1.3293
Cl -0.0325 1.2736 2.9968
N -0.0392 0.8830 0.3182
C 1.4118 0.6575 0.1850
N 1.7299 -0.0991 -0.9974
C 1.0556 -1.3862 -0.9834
C -0.4473 -1.2460 -0.8013
N -1.0733 -2.5083 -0.6792
F -0.9179 -0.5516 -1.9414
C -0.7621 -0.3816 0.4070
H -1.1108 3.6535 1.9425
H -1.0981 3.2936 0.1080
H 1.7959 0.1092 1.0549
H 1.8924 1.6322 0.1444
H 1.4246 0.4218 -1.8105
H 1.2578 -1.9160 -1.9143
H 1.4469 -1.9814 -0.1573
H -2.0757 -2.4168 -0.5869
H -0.8762 -3.0922 -1.4800
H -0.4871 -0.9455 1.3064
H -1.8323 -0.1742 0.4367

**C=C(Cl)c1cccc(C)c1, C9H9Cl**

Harmonic vibrations (cm^-1): 26, 48, 126, 166, 213, 302, 334, 379, 445, 476, 524, 533, 604, 676, 693, 726, 785, 803, 896, 904, 922, 930, 994, 1017, 1019, 1066, 1088, 1126, 1189, 1211, 1287, 1312, 1347, 1418, 1421, 1456, 1497, 1503, 1526, 1631, 1648, 1668, 3040, 3108, 3130, 3168, 3175, 3188, 3191, 3205, 3268
Zero-point energy: 397 kJ/mol
Entropy at 298.15 K (vibrations below 60 cm^-1 counted as 60): 406.4 J/(mol K)
Rotational constants (GHz): 2.011, 0.768, 0.578

19
C=C(Cl)c1cccc(C)c1
C 2.6470 -2.0064 0.6140
C 2.1614 -0.7665 0.5450
Cl 3.1381 0.5489 1.1344
C 0.8364 -0.4003 0.0108
C 0.2805 -1.1503 -1.0282
C -0.9821 -0.8357 -1.5115
C -1.6962 0.2263 -0.9693
C -1.1549 0.9923 0.0622
C -1.9319 2.1277 0.6665
C 0.1150 0.6726 0.5357
H 2.0385 -2.8383 0.2929
H 3.6348 -2.2013 0.9998
H 0.8478 -1.9553 -1.4733
H -1.4029 -1.4092 -2.3253
H -2.6752 0.4728 -1.3592
H -1.2655 2.8726 1.0970
H -2.5867 1.7683 1.4611
H -2.5560 2.6157 -0.0801
H 0.5519 1.2660 1.3276